Bond strengths, computed (isolated molecules, 298.15 K, ±0.5 kcal/mol):

CC(=O)Nc1cnccn1

bond: radicals formed; bond dissociation enthalpy (kcal/mol)
- C-C: [CH3] + O=[C]Nc1cnccn1; 89.2
- C-N: C[C]=O + [NH]c1cnccn1; 86.3
- C-N: CC([NH])=O + [c]1cnccn1; 109.8
- C-H: [CH2]C(=O)Nc1cnccn1 + [H]; 98.0
- N-H: CC(=O)[N]c1cnccn1 + [H]; 104.2
- C-H: CC(=O)Nc1[c]nccn1 + [H]; 108.4
- C-H: CC(=O)Nc1cn[c]cn1 + [H]; 108.8
- C-H: CC(=O)Nc1cnc[c]n1 + [H]; 108.0

C#CC[SiH2]OCC(=C)C

- C-C: [C]#C + [CH2][SiH2]OCC(=C)C; 124.6
- C-Si: C#C[CH2] + C=C(C)CO[SiH2]; 80.4
- O-Si: C#CC[SiH2] + C=C(C)C[O]; 116.4
- C-O: C#CC[SiH2][O] + [CH2]C(=C)C; 83.5
- C-C: C#CC[SiH2]O[CH2] + C=[C]C; 96.4
- C-C: C#CC[SiH2]OC[C]=C + [CH3]; 101.6
- C-H: [C]#CC[SiH2]OCC(=C)C + [H]; 131.4
- C-H: C#C[CH][SiH2]OCC(=C)C + [H]; 88.7
- Si-H: C#CC[SiH]OCC(=C)C + [H]; 94.6
- C-H: C#CC[SiH2]O[CH]C(=C)C + [H]; 83.3
- C-H: [CH]=C(C)CO[SiH2]CC#C + [H]; 112.0
- C-H: C#CC[SiH2]OCC([CH2])=C + [H]; 89.6

C=CCC(O)CC(=O)OC

- C-C: [CH]=C + [CH2]C(O)CC(=O)OC; 101.8
- C-C: [CH2]C=C + COC(=O)C[CH]O; 72.3
- C-O: C=CC[CH]CC(=O)OC + [OH]; 98.5
- C-C: C=CC[CH]O + [CH2]C(=O)OC; 84.6
- C-C: [CH2]C(O)CC=C + CO[C]=O; 96.2
- C-O: C=CCC(O)C[C]=O + C[O]; 101.6
- C-O: C=CCC(O)CC([O])=O + [CH3]; 89.4
- C-H: [CH]=CCC(O)CC(=O)OC + [H]; 111.7
- C-H: C=[C]CC(O)CC(=O)OC + [H]; 107.8
- C-H: C=C[CH]C(O)CC(=O)OC + [H]; 89.3
- C-H: C=CC[C](O)CC(=O)OC + [H]; 93.8
- O-H: C=CCC([O])CC(=O)OC + [H]; 109.7
- C-H: C=CCC(O)[CH]C(=O)OC + [H]; 96.3
- C-H: [CH2]OC(=O)CC(O)CC=C + [H]; 99.7

COC1CC(NC(C)=O)CO1

- C-O: [CH3] + CC(=O)NC1COC([O])C1; 85.9
- C-O: C[O] + CC(=O)NC1C[CH]OC1; 91.7
- C-N: COC1C[CH]CO1 + CC([NH])=O; 96.5
- C-N: COC1CC([NH])CO1 + C[C]=O; 98.2
- C-C: COC1CC(N[C]=O)CO1 + [CH3]; 88.5
- C-H: [CH2]OC1CC(NC(C)=O)CO1 + [H]; 99.1
- C-H: CO[C]1CC(NC(C)=O)CO1 + [H]; 97.8
- C-H: COC1[CH]C(NC(C)=O)CO1 + [H]; 102.6
- C-H: COC1C[C](NC(C)=O)CO1 + [H]; 96.1
- N-H: COC1CC([N]C(C)=O)CO1 + [H]; 108.8
- C-H: [CH2]C(=O)NC1COC(OC)C1 + [H]; 98.4
- C-H: COC1CC(NC(C)=O)[CH]O1 + [H]; 95.7

C=CC(NC=CCC#N)NC(C)=O

- C-C: [CH]=C + CC(=O)N[CH]NC=CCC#N; 95.1
- C-N: C=C[CH]NC(C)=O + N#CCC=C[NH]; 55.1
- C-N: C=CC([NH])NC(C)=O + [CH]=CCC#N; 103.7
- C-C: [CH]=CNC(C=C)NC(C)=O + [CH2]C#N; 97.5
- C-C: [CH2]C=CNC(C=C)NC(C)=O + [C]#N; 105.8
- C-N: C=C[CH]NC=CCC#N + CC([NH])=O; 77.9
- C-N: C=CC([NH])NC=CCC#N + C[C]=O; 98.5
- C-C: C=CC(N[C]=O)NC=CCC#N + [CH3]; 89.3
- C-H: [CH]=CC(NC=CCC#N)NC(C)=O + [H]; 111.9
- C-H: C=[C]C(NC=CCC#N)NC(C)=O + [H]; 110.3
- C-H: C=C[C](NC=CCC#N)NC(C)=O + [H]; 81.0
- N-H: C=CC([N]C=CCC#N)NC(C)=O + [H]; 87.8
- C-H: C=CC(N[C]=CCC#N)NC(C)=O + [H]; 108.5
- C-H: C=CC(NC=[C]CC#N)NC(C)=O + [H]; 113.2
- C-H: C=CC(NC=C[CH]C#N)NC(C)=O + [H]; 76.4
- N-H: C=CC([N]C(C)=O)NC=CCC#N + [H]; 110.2
- C-H: [CH2]C(=O)NC(C=C)NC=CCC#N + [H]; 100.4

COc1ccc(C(C)=NO)cc1

- C-O: [CH3] + CC(=NO)c1ccc([O])cc1; 62.8
- C-O: C[O] + CC(=NO)c1cc[c]cc1; 102.2
- C-C: COc1cc[c]cc1 + C[C]=NO; 111.0
- C-C: COc1ccc([C]=NO)cc1 + [CH3]; 95.0
- N-O: COc1ccc(C(C)=[N])cc1 + [OH]; 62.0
- C-H: [CH2]Oc1ccc(C(C)=NO)cc1 + [H]; 97.7
- C-H: COc1[c]cc(C(C)=NO)cc1 + [H]; 112.5
- C-H: COc1c[c]c(C(C)=NO)cc1 + [H]; 111.3
- C-H: [CH2]C(=NO)c1ccc(OC)cc1 + [H]; 89.8
- O-H: COc1ccc(C(C)=N[O])cc1 + [H]; 83.7

COC(=O)CC=NCC(F)(F)F

- C-O: [CH3] + [O]C(=O)CC=NCC(F)(F)F; 89.4
- C-O: C[O] + O=[C]CC=NCC(F)(F)F; 101.0
- C-C: CO[C]=O + [CH2]C=NCC(F)(F)F; 82.2
- C-C: [CH2]C(=O)OC + [CH]=NCC(F)(F)F; 87.1
- C-N: COC(=O)CC=[N] + [CH2]C(F)(F)F; 77.0
- C-C: [CH2]N=CCC(=O)OC + F[C](F)F; 87.7
- C-F: COC(=O)CC=NC[C](F)F + [F]; 127.5
- C-H: [CH2]OC(=O)CC=NCC(F)(F)F + [H]; 99.8
- C-H: COC(=O)[CH]C=NCC(F)(F)F + [H]; 86.8
- C-H: COC(=O)C[C]=NCC(F)(F)F + [H]; 99.5
- C-H: COC(=O)CC=N[CH]C(F)(F)F + [H]; 90.8

CC(C)C1CCCCC1Cl

- C-C: [CH3] + C[CH]C1CCCCC1Cl; 87.3
- C-C: C[CH]C + ClC1[CH]CCCC1; 84.7
- C-Cl: CC(C)C1[CH]CCCC1 + [Cl]; 86.0
- C-H: [CH2]C(C)C1CCCCC1Cl + [H]; 101.3
- C-H: C[C](C)C1CCCCC1Cl + [H]; 95.8
- C-H: CC(C)[C]1CCCCC1Cl + [H]; 94.9
- C-H: CC(C)C1[CH]CCCC1Cl + [H]; 98.7
- C-H: CC(C)C1C[CH]CCC1Cl + [H]; 98.8
- C-H: CC(C)C1CC[CH]CC1Cl + [H]; 99.3
- C-H: CC(C)C1CCC[CH]C1Cl + [H]; 98.0
- C-H: CC(C)C1CCCC[C]1Cl + [H]; 96.6